# Conformers (calculated, gas phase, atoms numbered as in the SMILES, hydrogens last, ±0.1 kcal/mol)

## CBCF

conformer  shape             ΔE (kcal/mol)
1          C1-B2-C3-F4 -2°   0.00
2          C1-B2-C3-F4 0°    0.03
3          C1-B2-C3-F4 180°  0.87

10
CBCF conformer 1, 0.00 kcal/mol
C 1.233 -0.616 -0.132
B 0.219 0.493 0.252
C -1.313 0.396 -0.020
F -1.713 -0.769 -0.678
H 1.531 -1.108 0.802
H 0.831 -1.379 -0.794
H 2.155 -0.208 -0.546
H 0.574 1.484 0.819
H -1.873 0.457 0.919
H -1.644 1.249 -0.623

10
CBCF conformer 2, 0.03 kcal/mol
C 0.235 -1.211 -0.632
B -0.563 -0.112 0.119
C 0.038 1.255 0.566
F 1.381 1.435 0.232
H -0.277 -1.462 -1.565
H 1.267 -0.948 -0.848
H 0.215 -2.134 -0.046
H -1.713 -0.279 0.400
H -0.529 2.081 0.124
H -0.054 1.374 1.651

10
CBCF conformer 3, 0.87 kcal/mol
C -1.069 0.838 0.204
B 0.010 -0.227 0.567
C 1.031 -0.686 -0.518
F 1.957 -1.637 -0.093
H -1.044 1.193 -0.825
H -0.967 1.698 0.871
H -2.064 0.436 0.411
H 0.061 -0.692 1.662
H 0.497 -1.101 -1.380
H 1.589 0.177 -0.899

## CBCN

conformer  shape                               ΔE (kcal/mol)
1          C1-B2-C3-N4 5°; B2-C3-N4-H11 -173°  0.00
2          C1-B2-C3-N4 -3°; B2-C3-N4-H11 55°   0.12
3          C1-B2-C3-N4 169°; B2-C3-N4-H11 44°  0.36
4          C1-B2-C3-N4 1°; B2-C3-N4-H11 -59°   1.72
5          C1-B2-C3-N4 0°; B2-C3-N4-H11 -59°   1.95

12
CBCN conformer 1, 0.00 kcal/mol
C 0.158 -1.557 -0.466
B -0.844 -0.482 0.047
C -0.445 1.009 0.281
N 0.917 1.372 -0.110
H -0.308 -2.422 -0.932
H 0.927 -1.147 -1.119
H 0.678 -1.934 0.427
H -1.965 -0.782 0.336
H -0.696 1.251 1.327
H -1.153 1.607 -0.306
H 1.139 2.317 0.173
H 1.591 0.769 0.341

12
CBCN conformer 2, 0.12 kcal/mol
C -0.853 -1.318 0.494
B -0.897 0.042 -0.265
C 0.302 1.032 -0.400
N 1.525 0.658 0.310
H 0.089 -1.544 0.988
H -1.650 -1.337 1.242
H -1.101 -2.130 -0.197
H -1.914 0.369 -0.805
H -0.051 1.996 -0.014
H 0.441 1.214 -1.478
H 1.826 -0.267 0.037
H 2.283 1.287 0.087

12
CBCN conformer 3, 0.36 kcal/mol
C -1.179 -0.725 1.273
B 0.137 -0.438 0.487
C 0.171 0.576 -0.695
N 1.502 0.944 -1.173
H -2.065 -0.229 0.880
H -1.372 -1.797 1.348
H -1.033 -0.390 2.305
H 1.134 -1.032 0.782
H -0.375 1.479 -0.404
H -0.472 0.108 -1.465
H 2.087 0.125 -1.255
H 1.465 1.379 -2.084

12
CBCN conformer 4, 1.72 kcal/mol
C 0.599 -0.521 1.358
B -0.637 -0.524 0.409
C -0.723 0.233 -0.958
N 0.413 1.021 -1.462
H 1.450 0.063 1.013
H 0.299 -0.154 2.344
H 0.928 -1.549 1.534
H -1.607 -1.147 0.735
H -1.603 0.887 -0.920
H -1.004 -0.495 -1.728
H 0.647 1.750 -0.800
H 1.237 0.437 -1.526

## CBC[N+](=O)[O-]

conformer  shape                               ΔE (kcal/mol)
1          C1-B2-C3-N4 -2°; B2-C3-N4-O5 -89°   0.00
2          C1-B2-C3-N4 0°; B2-C3-N4-O5 88°     0.03
3          C1-B2-C3-N4 180°; B2-C3-N4-O5 91°   1.06
4          C1-B2-C3-N4 179°; B2-C3-N4-O5 -88°  1.07
5          C1-B2-C3-N4 180°; B2-C3-N4-O5 90°   1.78

12
CBC[N+](=O)[O-] conformer 1, 0.00 kcal/mol
C 0.103 1.190 1.038
B 0.806 0.541 -0.178
C 0.272 -0.738 -0.926
N -0.953 -1.281 -0.297
O -0.810 -2.103 0.596
O -2.024 -0.825 -0.668
H 0.816 1.546 1.781
H -0.386 2.094 0.650
H -0.663 0.585 1.519
H 1.792 1.020 -0.646
H 1.022 -1.528 -0.909
H 0.026 -0.500 -1.960

12
CBC[N+](=O)[O-] conformer 2, 0.03 kcal/mol
C 1.093 -1.026 -0.513
B 0.870 0.209 0.394
C -0.513 0.933 0.592
N -1.594 0.292 -0.190
O -2.199 -0.629 0.337
O -1.769 0.684 -1.334
H 0.215 -1.392 -1.041
H 1.509 -1.839 0.088
H 1.873 -0.792 -1.244
H 1.775 0.685 1.006
H -0.449 1.970 0.266
H -0.811 0.905 1.639

12
CBC[N+](=O)[O-] conformer 3, 1.06 kcal/mol
C -0.569 -1.440 1.104
B 0.227 -0.213 0.584
C -0.148 0.446 -0.793
N 0.712 1.607 -1.119
O 1.728 1.392 -1.761
O 0.370 2.695 -0.682
H 0.124 -2.269 1.273
H -0.977 -1.210 2.092
H -1.377 -1.784 0.462
H 1.126 0.244 1.216
H -1.177 0.805 -0.771
H -0.039 -0.274 -1.604

12
CBC[N+](=O)[O-] conformer 4, 1.07 kcal/mol
C 0.662 -0.678 -1.648
B -0.102 0.203 -0.624
C -0.028 -0.131 0.911
N -0.791 0.834 1.734
O -0.205 1.840 2.106
O -1.968 0.586 1.945
H 0.030 -0.920 -2.504
H 1.094 -1.592 -1.247
H 1.477 -0.071 -2.060
H -0.732 1.150 -0.976
H -0.442 -1.120 1.107
H 1.005 -0.101 1.256

## CBCc1ccco1

conformer  shape                                ΔE (kcal/mol)
1          C1-B2-C3-C4 -7°; B2-C3-C4-C5 109°    0.00
2          C1-B2-C3-C4 85°; B2-C3-C4-C5 69°     0.53
3          C1-B2-C3-C4 -177°; B2-C3-C4-C5 113°  0.80
4          C1-B2-C3-C4 -99°; B2-C3-C4-C5 69°    0.88
5          C1-B2-C3-C4 126°; B2-C3-C4-C5 122°   1.27

17
CBCc1ccco1 conformer 1, 0.00 kcal/mol
C 1.090 -1.255 1.573
B 0.176 -1.964 0.534
C -0.566 -1.234 -0.645
C -0.493 0.245 -0.670
C 0.146 1.146 -1.458
C -0.145 2.443 -0.917
C -0.939 2.228 0.156
O -1.162 0.894 0.326
H 0.918 -1.630 2.583
H 2.122 -1.545 1.336
H 1.038 -0.169 1.570
H 0.057 -3.154 0.580
H -1.611 -1.564 -0.653
H -0.150 -1.631 -1.578
H 0.747 0.917 -2.320
H 0.187 3.397 -1.283
H -1.414 2.878 0.867

17
CBCc1ccco1 conformer 2, 0.53 kcal/mol
C -0.926 0.379 2.097
B -0.910 -0.827 1.107
C -1.408 -0.677 -0.376
C -0.090 -0.185 -0.875
C 1.124 -0.788 -1.023
C 2.048 0.242 -1.394
C 1.333 1.390 -1.425
O 0.031 1.155 -1.103
H -1.769 0.211 2.778
H -0.039 0.432 2.728
H -1.087 1.344 1.617
H -0.461 -1.882 1.444
H -2.158 0.093 -0.540
H -1.691 -1.598 -0.879
H 1.324 -1.836 -0.894
H 3.097 0.138 -1.608
H 1.581 2.409 -1.654

17
CBCc1ccco1 conformer 3, 0.80 kcal/mol
C -2.188 -1.947 1.140
B -1.409 -0.771 0.476
C 0.150 -0.844 0.289
C 0.813 0.348 -0.289
C 1.691 1.265 0.192
C 1.914 2.210 -0.864
C 1.156 1.794 -1.903
O 0.475 0.660 -1.573
H -3.119 -2.168 0.616
H -2.496 -1.603 2.134
H -1.618 -2.865 1.269
H -2.002 0.210 0.143
H 0.363 -1.730 -0.323
H 0.599 -1.070 1.261
H 2.127 1.267 1.175
H 2.550 3.077 -0.846
H 0.995 2.165 -2.897

17
CBCc1ccco1 conformer 4, 0.88 kcal/mol
C -2.511 -0.242 -0.084
B -1.395 0.673 0.509
C -0.342 1.396 -0.407
C 0.765 0.412 -0.208
C 0.940 -0.878 -0.609
C 2.159 -1.330 -0.008
C 2.620 -0.289 0.724
O 1.782 0.779 0.622
H -2.752 -1.107 0.532
H -2.330 -0.561 -1.110
H -3.419 0.377 -0.104
H -1.292 0.817 1.690
H -0.009 2.369 -0.055
H -0.616 1.451 -1.459
H 0.286 -1.428 -1.262
H 2.626 -2.294 -0.108
H 3.489 -0.144 1.338

## CBOc1ccccc1

conformer  shape                                 ΔE (kcal/mol)
1          C1-B2-O3-C4 -178°; B2-O3-C4-C5 -130°  0.00
2          C1-B2-O3-C4 2°; B2-O3-C4-C5 75°       0.88
3          C1-B2-O3-C4 -1°; B2-O3-C4-C5 -80°     0.88

18
CBOc1ccccc1 conformer 1, 0.00 kcal/mol
C 3.476 -0.599 -0.353
B 2.068 -0.153 0.143
O 0.978 -0.532 -0.575
C -0.302 -0.148 -0.239
C -1.277 -1.133 -0.166
C -2.586 -0.775 0.130
C -2.919 0.558 0.345
C -1.934 1.535 0.263
C -0.620 1.188 -0.033
H 3.990 -1.166 0.426
H 3.439 -1.201 -1.259
H 4.102 0.277 -0.540
H 1.903 0.503 1.129
H -0.999 -2.162 -0.344
H -3.346 -1.540 0.190
H -3.939 0.833 0.570
H -2.185 2.574 0.423
H 0.150 1.941 -0.111

18
CBOc1ccccc1 conformer 2, 0.88 kcal/mol
C -1.469 -2.135 -0.008
B -0.957 -1.740 1.415
O -0.147 -0.677 1.672
C 0.274 0.197 0.694
C -0.603 1.143 0.183
C -0.151 2.046 -0.772
C 1.169 2.005 -1.208
C 2.039 1.057 -0.681
C 1.596 0.150 0.275
H -1.021 -1.579 -0.829
H -2.552 -1.988 -0.051
H -1.313 -3.202 -0.173
H -1.254 -2.363 2.387
H -1.625 1.166 0.535
H -0.832 2.781 -1.175
H 1.517 2.708 -1.951
H 3.067 1.021 -1.012
H 2.259 -0.589 0.700

18
CBOc1ccccc1 conformer 3, 0.88 kcal/mol
C 1.062 -2.343 0.191
B 1.191 -1.729 -1.240
O 0.718 -0.503 -1.590
C 0.061 0.323 -0.704
C -1.282 0.112 -0.428
C -1.943 0.976 0.438
C -1.266 2.043 1.018
C 0.079 2.245 0.728
C 0.748 1.387 -0.137
H 2.005 -2.803 0.492
H 0.743 -1.644 0.962
H 0.335 -3.160 0.157
H 1.713 -2.317 -2.137
H -1.796 -0.718 -0.893
H -2.989 0.815 0.656
H -1.783 2.712 1.691
H 0.611 3.073 1.174
H 1.792 1.530 -0.377

## CBP(C)C

conformer  shape              ΔE (kcal/mol)
1          C1-B2-P3-C4 36°    0.00
2          C1-B2-P3-C4 -130°  9.08

15
CBP(C)C conformer 1, 0.00 kcal/mol
C 0.257 0.968 2.132
B 0.072 -0.345 1.297
P -0.726 -0.394 -0.365
C -0.319 1.102 -1.342
C -0.060 -1.787 -1.350
H -0.195 0.880 3.121
H 1.329 1.102 2.309
H -0.114 1.876 1.659
H 0.298 -1.408 1.794
H -0.948 1.149 -2.229
H -0.520 1.986 -0.739
H 0.726 1.115 -1.649
H -0.099 -2.689 -0.743
H 0.970 -1.612 -1.658
H -0.671 -1.943 -2.236

15
CBP(C)C conformer 2, 9.08 kcal/mol
C 1.552 1.491 -1.290
B 0.798 0.648 -0.225
P -0.777 -0.438 -0.570
C -1.785 0.237 0.834
C -0.165 -1.970 0.276
H 1.612 2.533 -0.959
H 2.594 1.157 -1.329
H 1.134 1.459 -2.293
H 1.201 0.650 0.906
H -2.138 1.239 0.597
H -2.657 -0.401 0.975
H -1.216 0.269 1.764
H 0.584 -2.464 -0.341
H 0.264 -1.753 1.255
H -1.001 -2.657 0.399